# Computed geometry and vibrations (gas phase, Å, at the energy minimum)

## [N-]=[N+]=Cc1ccc(F)cc1, C7H5FN2

15
[N-]=[N+]=Cc1ccc(F)cc1 C7H5FN2
C -1.93 -0.34 -0.80
H -0.10 1.65 -1.23
C 1.47 1.02 0.07
C 1.08 -1.02 1.31
H -0.80 -1.97 0.97
C -0.62 -0.17 -0.21
H -2.59 -1.16 -0.59
H 2.13 1.85 -0.17
C 0.22 0.90 -0.52
H 1.43 -1.75 2.02
N -2.71 1.33 -2.41
C -0.17 -1.13 0.71
C 1.88 0.06 0.97
N -2.37 0.54 -1.66
F 3.09 0.18 1.55

Frequencies (harmonic, cm-1): 62, 117, 156, 301, 342, 411, 419, 423, 465, 513, 528, 607, 644, 716, 790, 823, 842, 864, 948, 968, 1031, 1117, 1170, 1181, 1225, 1269, 1309, 1330, 1413, 1464, 1554, 1636, 1659, 2121, 3182, 3186, 3217, 3217, 3248
Zero-point energy: 278 kJ/mol
Entropy at 298.15 K (vibrations below 60 cm^-1 counted as 60): 376.9 J/(mol K)
Rotational constants (GHz): 4.312, 0.716, 0.614

## [N-]=[N+]=Cc1ccncc1, C6H5N3

14
[N-]=[N+]=Cc1ccncc1 C6H5N3
C 0.97 1.46 -0.84
H -1.58 -1.92 1.04
H 0.94 -1.64 1.33
N -2.65 -0.61 -0.07
H 1.02 2.35 -1.46
C -0.30 -0.31 0.16
N -3.61 -0.21 -0.53
C 0.91 -0.76 0.71
C -1.52 -1.03 0.44
C 2.07 -0.06 0.44
N 2.13 1.04 -0.33
H 3.01 -0.39 0.85
H -1.14 1.24 -1.10
C -0.25 0.83 -0.64

Frequencies (harmonic, cm-1): 78, 125, 217, 332, 385, 448, 453, 526, 549, 650, 676, 746, 823, 856, 866, 975, 1002, 1004, 1089, 1114, 1169, 1225, 1246, 1268, 1362, 1421, 1457, 1534, 1599, 1641, 2129, 3172, 3173, 3190, 3195, 3251
Zero-point energy: 269 kJ/mol
Entropy at 298.15 K (vibrations below 60 cm^-1 counted as 60): 355.5 J/(mol K)
Rotational constants (GHz): 4.894, 1.066, 0.875

## C#C/C=[O+]/[O-], C3H2O2

7
C#C/C=[O+]/[O-] C3H2O2
C 0.96 1.56 0.75
C 0.44 0.56 0.31
H 1.40 2.45 1.12
C -0.11 -0.64 -0.18
O -1.29 -0.59 -0.69
O -1.78 -1.74 -1.16
H 0.39 -1.60 -0.15

Frequencies (harmonic, cm-1): 170, 173, 409, 450, 563, 624, 693, 836, 1038, 1065, 1258, 1407, 2136, 3207, 3456
Zero-point energy: 105 kJ/mol
Entropy at 298.15 K (vibrations below 60 cm^-1 counted as 60): 297.9 J/(mol K)
Rotational constants (GHz): 56.780, 2.539, 2.430

## C#C/C=[O+]\[O-], C3H2O2

7
C#C/C=[O+]\[O-] C3H2O2
H 2.01 1.80 -0.72
C -0.81 -0.22 0.47
C 0.28 0.52 -0.00
C 1.20 1.21 -0.38
O -0.99 -1.46 0.16
O -0.10 -2.04 -0.64
H -1.58 0.18 1.12

Frequencies (harmonic, cm-1): 154, 250, 359, 507, 655, 671, 744, 748, 977, 1040, 1264, 1438, 2139, 3244, 3456
Zero-point energy: 106 kJ/mol
Entropy at 298.15 K (vibrations below 60 cm^-1 counted as 60): 298.3 J/(mol K)
Rotational constants (GHz): 14.634, 3.822, 3.031

## C=[O+][O-], CH2O2

5
C=[O+][O-] CH2O2
O -0.42 0.08 -0.75
O -1.70 0.15 -0.34
C 0.47 -0.05 0.14
H 1.48 -0.10 -0.23
H 0.17 -0.09 1.18

Frequencies (harmonic, cm-1): 537, 642, 863, 937, 1242, 1320, 1494, 3147, 3310
Zero-point energy: 81 kJ/mol
Entropy at 298.15 K (vibrations below 60 cm^-1 counted as 60): 249.7 J/(mol K)
Rotational constants (GHz): 78.378, 12.565, 10.829

## CC(=O)O/C=[O+]\[O-], C3H4O4

11
CC(=O)O/C=[O+]\[O-] C3H4O4
O 0.52 -0.23 0.15
O -1.68 -0.69 -0.22
H -0.20 1.81 -1.29
C -0.80 0.12 -0.19
C -0.87 1.58 -0.47
H -1.89 1.85 -0.71
H -0.52 2.13 0.40
H -0.07 -2.22 0.40
O 1.88 -1.89 0.74
C 0.73 -1.50 0.43
O 2.89 -0.95 0.77

Frequencies (harmonic, cm-1): 60, 108, 130, 171, 297, 408, 497, 583, 624, 677, 813, 818, 967, 1013, 1073, 1199, 1209, 1325, 1414, 1476, 1482, 1576, 1861, 3070, 3145, 3193, 3252
Zero-point energy: 194 kJ/mol
Entropy at 298.15 K (vibrations below 60 cm^-1 counted as 60): 358.2 J/(mol K)
Rotational constants (GHz): 6.874, 1.555, 1.278